Deprotonation enthalpies, computed (isolated molecules, 298.15 K, from a machine-learned potential, ±0.6 kcal/mol)

**N#CC(N)C(=O)NCc1ccccc1**

| ion formed | atom | deprotonation enthalpy (kcal/mol) |
| --- | --- | --- |
| N#CC(N)C(=O)[N-]Cc1ccccc1 | N | 341.0 |
| N#C[C-](N)C(=O)NCc1ccccc1 | C | 343.3 |
| N#CC([NH-])C(=O)NCc1ccccc1 | N | 360.5 |

**N#CCC(N)C(=O)NCOC(F)(F)F**

| ion formed | atom | deprotonation enthalpy (kcal/mol) |
| --- | --- | --- |
| N#CCC(N)C(=O)[N-]COC(F)(F)F | N | 336.0 |
| N#CC[C-](N)C(=O)NCOC(F)(F)F | C | 351.0 |
| N#C[CH-]C(N)C(=O)NCOC(F)(F)F | C | 358.6 |